**Computed tautomeric equilibria (isolated molecules, 298.15 K, from a machine-learned potential, ±0.7 kcal/mol)**

tautomer A,tautomer B,ΔH (A to B) (kcal/mol),ΔG (A to B) (kcal/mol),B at equilibrium (%)
CP(C)NC(C#N)C(=O)O,CP(C)NC(C#N)=C(O)O,11.6,12.1,<1
CN(C)c1c[nH]nn1,CN(C)c1cnn[nH]1,1.9,1.8,4
CN(C)c1c[nH]nn1,CN(C)c1cn[nH]n1,-4.0,-4.1,>99
CC(=O)c1c[nH]c2cc(N(C)C)ccc12,C=C(O)C1C=Nc2cc(N(C)C)ccc21,25.8,26.2,<1
CC(=O)c1c[nH]c2cc(N(C)C)ccc12,C=C(O)c1c[nH]c2cc(N(C)C)ccc12,14.1,14.8,<1
CC(=O)c1c[nH]c2cc(N(C)C)ccc12,CC(=O)C1C=Nc2cc(N(C)C)ccc21,13.8,13.9,<1
CC(=O)c1c[nH]c2cc(N(C)C)ccc12,CC(O)=C1C=Nc2cc(N(C)C)ccc21,14.9,15.2,<1